Snowman cut from diamond, C35H38, heated, 1.5 ps at each temperature, computed

temperature (K): 300, 700, 1100, 1600, 2200
bonds left from before heating: 100%, 100%, 100%, 100%, 100%
pieces: 1, 1, 1, 1, 1
outcome: holds its shape, holds its shape, holds its shape, holds its shape, holds its shape

---

Spider cut from different solids and heated, 1.5 ps at each temperature

| cut from | atoms | 300 K | 700 K | 1100 K | 1600 K | 2200 K |
| --- | --- | --- | --- | --- | --- | --- |
| germanium | Ge21H26 | holds its shape | holds its shape | holds its shape | holds its shape | holds its shape |
| silicon carbide | C20H38Si20 | holds its shape | holds its shape | holds its shape | holds its shape | holds its shape |
| silver chloride | Ag25Cl25 | loses its shape without heat | loses its shape without heat | loses its shape without heat | loses its shape without heat | loses its shape without heat |
| silicon | H20Si14 | holds its shape | holds its shape | holds its shape | holds its shape | holds its shape |
| germanium | Ge23H24 | holds its shape | holds its shape | holds its shape | holds its shape | holds its shape |
| potassium bromide | K35Br35 | loses its shape without heat | loses its shape without heat | loses its shape without heat | loses its shape without heat | loses its shape without heat |
| calcium oxide | Ca33O33 | loses its shape without heat | loses its shape without heat | loses its shape without heat | loses its shape without heat | loses its shape without heat |
| silver chloride | Ag21Cl21 | loses its shape without heat | loses its shape without heat | loses its shape without heat | loses its shape without heat | loses its shape without heat |
| gallium nitride | Ga22N22 | bends but holds | bends but holds | loses a piece | loses its order and sheds a piece | falls to pieces |
| gallium nitride | Ga14N14 | bends but holds | bends but holds | bends but holds | bends but holds | rearranges |
| silicon carbide | C9H24Si9 | holds its shape | holds its shape | bends but holds | bends but holds | holds its shape |
| copper | Cu40 | loses its shape without heat | loses its shape without heat | loses its shape without heat | loses its shape without heat | loses its shape without heat |
| silver chloride | Ag28Cl28 | loses its shape without heat | loses its shape without heat | loses its shape without heat | loses its shape without heat | loses its shape without heat |
| gold | Au64 | loses its shape without heat | loses its shape without heat | loses its shape without heat | loses its shape without heat | loses its shape without heat |
| calcium oxide | Ca28O28 | loses its shape without heat | loses its shape without heat | loses its shape without heat | loses its shape without heat | loses its shape without heat |
| silicon | H22Si16 | holds its shape | holds its shape | holds its shape | holds its shape | holds its shape |
| silicon | H24Si18 | holds its shape | holds its shape | holds its shape | holds its shape | holds its shape |
| silver | Ag62 | loses its shape without heat | loses its shape without heat | loses its shape without heat | loses its shape without heat | loses its shape without heat |
| table salt | Na33Cl33 | loses its shape without heat | loses its shape without heat | loses its shape without heat | loses its shape without heat | loses its shape without heat |
| gold | Au60 | loses its shape without heat | loses its shape without heat | loses its shape without heat | loses its shape without heat | loses its shape without heat |
| potassium bromide | K28Br28 | loses its shape without heat | loses its shape without heat | loses its shape without heat | loses its shape without heat | loses its shape without heat |
| silicon | H34Si26 | holds its shape | holds its shape | holds its shape | holds its shape | holds its shape |
| germanium | Ge13H18 | holds its shape | holds its shape | holds its shape | holds its shape | loses a piece |
| silicon | H32Si26 | holds its shape | holds its shape | holds its shape | holds its shape | holds its shape |
| silicon carbide | C8H22Si6 | holds its shape | holds its shape | holds its shape | holds its shape | holds its shape |
| silicon | H32Si28 | holds its shape | holds its shape | holds its shape | holds its shape | holds its shape |
| germanium | Ge46H50 | holds its shape | holds its shape | holds its shape | holds its shape | breaks up |
| germanium | Ge38H38 | holds its shape | holds its shape | holds its shape | holds its shape | holds its shape |
| zinc sulfide | Zn20S20 | loses its shape without heat | loses its shape without heat | loses its shape without heat | loses its shape without heat | loses its shape without heat |
| calcium oxide | Ca14O14 | bends but holds | bends but holds | bends but holds | folds up | bends but holds |
| zinc oxide | Zn20O20 | loses its shape without heat | loses its shape without heat | loses its shape without heat | loses its shape without heat | loses its shape without heat |
| zinc oxide | Zn14O14 | bends but holds | bends but holds | rearranges | loses its order and draws into a ball | loses its order and draws into a ball |
| gold | Au48 | loses its shape without heat | loses its shape without heat | loses its shape without heat | loses its shape without heat | loses its shape without heat |
| zinc oxide | Zn12O12 | loses its shape without heat | loses its shape without heat | loses its shape without heat | loses its shape without heat | loses its shape without heat |
| potassium bromide | K24Br24 | loses its shape without heat | loses its shape without heat | loses its shape without heat | loses its shape without heat | loses its shape without heat |
| cubic boron nitride | B13H26N13 | holds its shape | holds its shape | holds its shape | loses a piece | loses a piece |
| silicon carbide | C12H22Si10 | holds its shape | holds its shape | holds its shape | holds its shape | holds its shape |
| germanium | Ge29H32 | holds its shape | holds its shape | holds its shape | holds its shape | holds its shape |
| potassium bromide | K19Br19 | bends but holds | bends but holds | bends but holds | loses its order | loses its order |
| table salt | Na17Cl17 | loses its shape without heat | loses its shape without heat | loses its shape without heat | loses its shape without heat | loses its shape without heat |
| magnesium oxide | Mg28O28 | bends but holds | bends but holds | rearranges | rearranges | rearranges |
| copper chloride | Cu15Cl15 | loses its shape without heat | loses its shape without heat | loses its shape without heat | loses its shape without heat | loses its shape without heat |
| calcium oxide | Ca28O28 | loses its shape without heat | loses its shape without heat | loses its shape without heat | loses its shape without heat | loses its shape without heat |
| silicon | H56Si46 | holds its shape | holds its shape | holds its shape | holds its shape | holds its shape |
| silicon | H22Si17 | holds its shape | holds its shape | holds its shape | holds its shape | holds its shape |
| silicon | H20Si14 | holds its shape | holds its shape | holds its shape | holds its shape | holds its shape |
| diamond | C10H16 | holds its shape | holds its shape | holds its shape | holds its shape | holds its shape |
| germanium | Ge34H32 | holds its shape | holds its shape | holds its shape | holds its shape | holds its shape |
| diamond | C27H28 | holds its shape | holds its shape | holds its shape | holds its shape | holds its shape |
| table salt | Na13Cl13 | bends but holds | bends but holds | bends but holds | rearranges | loses its order |
| copper chloride | Cu12Cl12 | loses its shape without heat | loses its shape without heat | loses its shape without heat | loses its shape without heat | loses its shape without heat |
| silver chloride | Ag25Cl25 | loses its shape without heat | loses its shape without heat | loses its shape without heat | loses its shape without heat | loses its shape without heat |
| copper chloride | Cu13Cl13 | loses its shape without heat | loses its shape without heat | loses its shape without heat | loses its shape without heat | loses its shape without heat |
| silicon carbide | C19H46Si19 | holds its shape | holds its shape | holds its shape | holds its shape | holds its shape |

---

Windmill cut from calcium oxide, Ca18O18

Root-mean-square spreads of the atoms along three axes (Å): as cut 4.2 × 3.0 × 1.1, relaxed 4.4 × 2.0 × 1.1

Energy released: 39.1 eV, ±2%

As cut (Å):
Ca (-7.07, -0.01, -2.35); O (-4.69, -0.03, -2.34); Ca (-4.71, 2.33, -2.35); Ca (-2.35, -0.01, -7.05); O (-2.35, -0.01, -4.72); Ca (-2.35, -0.00, -2.35); O (-2.33, -0.03, 0.01); Ca (-2.37, 0.00, 7.05); Ca (-2.38, 2.36, -0.01); O (-2.34, 2.32, 2.36); Ca (-2.37, 2.31, 4.69); Ca (-0.03, 0.02, -9.42); O (0.04, -0.01, -6.99); Ca (-0.06, 0.01, -4.72); O (0.01, 0.01, -2.38); Ca (0.00, 0.01, 0.02); O (-0.02, 0.04, 2.36); O (0.01, 2.36, -9.39); Ca (-0.02, 2.32, -7.03); O (-0.00, 2.35, -4.69); Ca (0.00, 2.35, -2.35); O (-0.04, 2.34, -0.00); Ca (0.00, 2.35, 2.33); O (-0.04, 2.35, 4.67); Ca (2.35, 0.02, -7.05); O (2.33, 0.01, -4.69); O (2.36, 0.01, -0.05); O (2.34, 2.38, -7.07); Ca (2.36, 2.35, -4.69); Ca (2.32, 2.34, -0.00); O (2.34, 2.34, 2.36); O (4.74, -0.03, 2.36); O (4.70, 2.35, -0.01); Ca (4.70, 2.39, 2.37); Ca (7.03, -0.01, 2.35); O (7.09, 2.33, 2.35)

Relaxed (Å):
Ca -4.33 0.07 -1.88
O -3.41 0.03 -3.79
Ca -3.11 2.16 -4.31
Ca -2.52 -0.62 -5.83
O -0.43 -0.63 -4.90
Ca -1.25 -0.18 -2.77
O -1.14 2.19 -3.21
Ca 1.82 0.64 3.22
Ca -1.67 2.54 -0.91
O -2.31 2.62 1.13
Ca -2.37 0.54 1.42
Ca -1.39 1.16 -8.21
O -1.60 -0.89 -7.79
Ca 1.75 -0.65 -4.05
O 0.85 -0.06 -2.09
Ca 0.91 0.17 0.16
O -2.48 0.27 -0.83
O -2.29 1.66 -6.24
Ca -0.17 1.69 -5.34
O 1.92 1.62 -4.50
Ca 1.11 2.12 -2.45
O 0.59 2.55 -0.30
Ca -0.25 2.81 1.93
O -0.32 0.49 2.05
Ca 0.46 -1.13 -7.00
O 2.46 -0.93 -6.11
O 2.71 0.59 1.18
O 0.65 1.18 -7.41
Ca 2.68 1.11 -6.51
Ca 2.86 2.71 1.02
O 1.69 2.92 2.85
O 2.97 1.07 4.99
O 4.31 3.89 2.29
Ca 3.35 3.30 4.38
Ca 3.47 1.62 6.93
O 3.71 3.54 6.48